Bond strengths (computed, isolated molecules, 298.15 K, from a machine-learned potential, ±1.9 kJ/mol):

CC(S)CCC1CC1

bond: radicals formed; bond dissociation enthalpy (kJ/mol)
C-S: C[CH]CCC1CC1 + [SH] (sulfanyl radical); 310.0
C-C: C[CH]S + [CH2]CC1CC1; 348.9
C-C: [CH3] (methyl radical) + S[CH]CCC1CC1; 350.5
C-C: [CH2]C(C)S + [CH2]C1CC1; 358.0
S-H: CC([S])CCC1CC1 + [H] (hydrogen atom); 365.6
C-H: C[C](S)CCC1CC1 + [H] (hydrogen atom); 388.7
C-H: CC(S)C[CH]C1CC1 + [H] (hydrogen atom); 404.7
C-H: CC(S)[CH]CC1CC1 + [H] (hydrogen atom); 410.0
C-C: [CH2]CC(C)S + [CH]1CC1; 411.6
C-H: [CH2]C(S)CCC1CC1 + [H] (hydrogen atom); 421.9
C-H: CC(S)CC[C]1CC1 + [H] (hydrogen atom); 442.7
C-H: CC(S)CCC1[CH]C1 + [H] (hydrogen atom); 454.9

CC(S)CCCO

C-S: C[CH]CCCO + [SH] (sulfanyl radical); 309.7
C-C: C[CH]S + [CH2]CCO; 348.7
C-C: [CH3] (methyl radical) + OCCC[CH]S; 349.0
C-C: [CH2]CC(C)S + [CH2]O; 361.0
S-H: CC([S])CCCO + [H] (hydrogen atom); 365.1
C-C: [CH2]C(C)S + [CH2]CO; 369.8
C-H: C[C](S)CCCO + [H] (hydrogen atom); 384.7
C-O: [CH2]CCC(C)S + [OH] (hydroxyl radical); 392.9
C-H: CC(S)CC[CH]O + [H] (hydrogen atom); 396.2
C-H: CC(S)[CH]CCO + [H] (hydrogen atom); 408.2
C-H: CC(S)C[CH]CO + [H] (hydrogen atom); 414.9
C-H: [CH2]C(S)CCCO + [H] (hydrogen atom); 423.2
O-H: CC(S)CCC[O] + [H] (hydrogen atom); 438.2

CC(S)CCCc1ccccc1

C-S: C[CH]CCCc1ccccc1 + [SH] (sulfanyl radical); 308.6
C-C: [CH2]CC(C)S + [CH2]c1ccccc1 (benzyl radical); 324.1
C-C: [CH3] (methyl radical) + S[CH]CCCc1ccccc1; 347.6
C-C: C[CH]S + [CH2]CCc1ccccc1; 349.5
S-H: CC([S])CCCc1ccccc1 + [H] (hydrogen atom); 366.1
C-H: CC(S)CC[CH]c1ccccc1 + [H] (hydrogen atom); 367.6
C-C: [CH2]C(C)S + [CH2]Cc1ccccc1; 372.2
C-H: C[C](S)CCCc1ccccc1 + [H] (hydrogen atom); 388.3
C-H: CC(S)[CH]CCc1ccccc1 + [H] (hydrogen atom); 405.4
C-H: CC(S)C[CH]Cc1ccccc1 + [H] (hydrogen atom); 413.0
C-H: [CH2]C(S)CCCc1ccccc1 + [H] (hydrogen atom); 421.1
C-C: [CH2]CCC(C)S + [c]1ccccc1 (phenyl radical); 429.9
C-H: CC(S)CCCc1[c]cccc1 + [H] (hydrogen atom); 470.1
C-H: CC(S)CCCc1c[c]ccc1 + [H] (hydrogen atom); 470.4
C-H: CC(S)CCCc1cc[c]cc1 + [H] (hydrogen atom); 472.3

CC(S)CCCl

C-S: C[CH]CCCl + [SH] (sulfanyl radical); 312.7
C-C: C[CH]S + [CH2]CCl; 350.4
C-C: [CH3] (methyl radical) + S[CH]CCCl; 354.4
C-Cl: [CH2]CC(C)S + [Cl] (chlorine atom); 357.8
S-H: CC([S])CCCl + [H] (hydrogen atom); 366.5
C-C: [CH2]C(C)S + [CH2]Cl; 369.3
C-H: C[C](S)CCCl + [H] (hydrogen atom); 391.2
C-H: CC(S)[CH]CCl + [H] (hydrogen atom); 409.6
C-H: CC(S)C[CH]Cl + [H] (hydrogen atom); 410.0
C-H: [CH2]C(S)CCCl + [H] (hydrogen atom); 421.8